Computed conformers (gas phase, atoms numbered as in the SMILES, hydrogens last, machine-learned potential, ±0.4 kJ/mol)

NS(=O)(=O)[C@H](C=O)Cn1nnc([N+](=O)[O-])n1:

conformer	shape	ΔE (kJ/mol)
1	H17-N1-S2-O3 121°; N1-S2-C5-C6 77°; S2-C5-C6-O7 -124°; S2-C5-C8-N9 -52°; C5-C8-N9-N10 -78°	0.00
2	H17-N1-S2-O3 -26°; N1-S2-C5-C6 36°; S2-C5-C6-O7 -138°; S2-C5-C8-N9 76°; C5-C8-N9-N10 137°; hydrogen bond N1-H···N16 2.27 Å	1.41
3	H17-N1-S2-O3 -128°; N1-S2-C5-C6 -167°; S2-C5-C6-O7 -131°; S2-C5-C8-N9 -73°; C5-C8-N9-N10 -76°	4.18
4	H17-N1-S2-O3 4°; N1-S2-C5-C6 64°; S2-C5-C6-O7 -116°; S2-C5-C8-N9 -173°; C5-C8-N9-N10 -148°	6.08
5	H17-N1-S2-O3 9°; N1-S2-C5-C6 65°; S2-C5-C6-O7 -116°; S2-C5-C8-N9 -172°; C5-C8-N9-N10 31°	7.21

COC(=O)c1ncccc1C(F)(F)F:

conformer	shape	ΔE (kJ/mol)
1	C1-O2-C3-O4 -1°; O2-C3-C5-N6 -58°; C9-C10-C11-F12 140°	0.00
2	C1-O2-C3-O4 -4°; O2-C3-C5-N6 121°; C9-C10-C11-F12 -96°	0.52
3	C1-O2-C3-O4 175°; O2-C3-C5-N6 -67°; C9-C10-C11-F12 23°	23.77

CC(=O)Nc1cc(Cl)cnn1:

conformer	shape	ΔE (kJ/mol)
1	C1-C2-N4-C5 -179°; C2-N4-C5-C6 -2°	0.00
2	C1-C2-N4-C5 0°; C2-N4-C5-C6 -179°	20.12
3	C1-C2-N4-C5 1°; C2-N4-C5-C6 -1°	24.32